Conformers, calculated (gas phase, atoms numbered as in the SMILES, hydrogens last, ±0.4 kJ/mol):

CCn1nnnc1N(C)c1nnc([C@](C)(NN)[C@H](Br)OC)s1

conformer: shape, ΔE (kJ/mol)
- 1: C1-C2-N3-N4 122°; N6-C7-N8-C9 -23°; C7-N8-C10-N11 7°; N12-C13-C14-C15 -89°; C13-C14-N16-N17 -70°; hydrogen bond N17-H···O20 2.09 Å, 0.00
- 2: C1-C2-N3-N4 -124°; N6-C7-N8-C9 22°; C7-N8-C10-N11 -3°; N12-C13-C14-C15 115°; C13-C14-N16-N17 64°; hydrogen bond N17-H···N12 2.27 Å, 1.43
- 3: C1-C2-N3-N4 39°; N6-C7-N8-C9 -25°; C7-N8-C10-N11 10°; N12-C13-C14-C15 -85°; C13-C14-N16-N17 -61°, 2.00
- 4: C1-C2-N3-N4 -64°; N6-C7-N8-C9 38°; C7-N8-C10-N11 172°; N12-C13-C14-C15 -107°; C13-C14-N16-N17 -69°, 14.00
- 5: C1-C2-N3-N4 -65°; N6-C7-N8-C9 -27°; C7-N8-C10-N11 13°; N12-C13-C14-C15 15°; C13-C14-N16-N17 60°, 15.78

C=C[C@H](O)Cc1ccc(C#N)cc1

- 1: C1-C2-C3-O4 -121°; C2-C3-O4-H18 49°; C2-C3-C5-C6 54°; C3-C5-C6-C7 -102°, 0.00
- 2: C1-C2-C3-O4 -119°; C2-C3-O4-H18 56°; C2-C3-C5-C6 -174°; C3-C5-C6-C7 -81°, 0.10
- 3: C1-C2-C3-O4 -124°; C2-C3-O4-H18 51°; C2-C3-C5-C6 -69°; C3-C5-C6-C7 94°, 0.18
- 4: C1-C2-C3-O4 -4°; C2-C3-O4-H18 -61°; C2-C3-C5-C6 67°; C3-C5-C6-C7 -91°, 1.04
- 5: C1-C2-C3-O4 10°; C2-C3-O4-H18 61°; C2-C3-C5-C6 -171°; C3-C5-C6-C7 98°, 1.21

CCO[C@H]1CC[C@]2(C(=O)Nc3ccc(C(N)=O)[nH]3)CCSC[C@@H]12

- 1: C1-C2-O3-C4 -76°; C2-O3-C4-C5 87°; C6-C7-C8-O9 -87°; C7-C8-N10-C11 -174°; C8-N10-C11-C12 176°; C6 on C7 equatorial; C8 on C7 axial; C4 on C23 equatorial; hydrogen bond N10-H···O3 1.78 Å; hydrogen bond N18-H···O9 1.98 Å, 0.00
- 2: C1-C2-O3-C4 -179°; C2-O3-C4-C5 71°; C6-C7-C8-O9 -4°; C7-C8-N10-C11 -172°; C8-N10-C11-C12 176°; hydrogen bond N18-H···O9 2.05 Å, 0.56
- 3: C1-C2-O3-C4 83°; C2-O3-C4-C5 74°; C6-C7-C8-O9 -4°; C7-C8-N10-C11 -177°; C8-N10-C11-C12 178°; hydrogen bond N18-H···O9 2.07 Å, 8.58
- 4: C1-C2-O3-C4 78°; C2-O3-C4-C5 69°; C6-C7-C8-O9 -88°; C7-C8-N10-C11 -176°; C8-N10-C11-C12 180°; hydrogen bond N10-H···O3 1.83 Å; hydrogen bond N18-H···O9 2.05 Å, 8.89
- 5: C1-C2-O3-C4 -72°; C2-O3-C4-C5 91°; C6-C7-C8-O9 -89°; C7-C8-N10-C11 -177°; C8-N10-C11-C12 179°; hydrogen bond N10-H···O3 1.83 Å; hydrogen bond N18-H···O9 2.05 Å, 11.43

CCO[C@H]1CC[C@@]2(C(=O)Nc3ccc(C(N)=O)[nH]3)CCSC[C@H]12

- 1: C1-C2-O3-C4 107°; C2-O3-C4-C5 170°; C6-C7-C8-O9 -97°; C7-C8-N10-C11 -178°; C8-N10-C11-C12 180°; C6 on C7 equatorial; C8 on C7 axial; C4 on C23 equatorial; hydrogen bond N18-H···O9 2.07 Å, 0.00
- 2: C1-C2-O3-C4 -180°; C2-O3-C4-C5 79°; C6-C7-C8-O9 -97°; C7-C8-N10-C11 -176°; C8-N10-C11-C12 177°; C6 on C7 equatorial; C8 on C7 axial; C4 on C23 equatorial; hydrogen bond N18-H···O9 2.00 Å, 0.46
- 3: C1-C2-O3-C4 -70°; C2-O3-C4-C5 94°; C6-C7-C8-O9 -9°; C7-C8-N10-C11 176°; C8-N10-C11-C12 -178°; hydrogen bond N18-H···O9 2.07 Å, 0.55
- 4: C1-C2-O3-C4 177°; C2-O3-C4-C5 78°; C6-C7-C8-O9 -101°; C7-C8-N10-C11 -178°; C8-N10-C11-C12 -6°; C6 on C7 equatorial; C8 on C7 axial; C4 on C23 equatorial, 3.26
- 5: C1-C2-O3-C4 179°; C2-O3-C4-C5 144°; C6-C7-C8-O9 -104°; C7-C8-N10-C11 -178°; C8-N10-C11-C12 -3°; C6 on C7 equatorial; C8 on C7 axial; C4 on C23 equatorial, 10.67

CCO[C@H]1CC[C@@]2(C(=O)Nc3ccc(C(N)=O)[nH]3)CCSC[C@@H]12

- 1: C1-C2-O3-C4 177°; C2-O3-C4-C5 71°; C6-C7-C8-O9 10°; C7-C8-N10-C11 180°; C8-N10-C11-C12 -179°; C6 on C7 axial; C8 on C7 equatorial; C4 on C23 equatorial; hydrogen bond N18-H···O9 2.08 Å, 0.00
- 2: C1-C2-O3-C4 -178°; C2-O3-C4-C5 168°; C6-C7-C8-O9 11°; C7-C8-N10-C11 -179°; C8-N10-C11-C12 -179°; C6 on C7 axial; C8 on C7 equatorial; C4 on C23 equatorial; hydrogen bond N18-H···O9 2.08 Å, 0.19
- 3: C1-C2-O3-C4 84°; C2-O3-C4-C5 84°; C6-C7-C8-O9 23°; C7-C8-N10-C11 -174°; C8-N10-C11-C12 177°; hydrogen bond N18-H···O9 1.99 Å, 11.04
- 4: C1-C2-O3-C4 80°; C2-O3-C4-C5 78°; C6-C7-C8-O9 -123°; C7-C8-N10-C11 179°; C8-N10-C11-C12 -179°; C6 on C7 axial; C8 on C7 equatorial; C4 on C23 equatorial; hydrogen bond N18-H···O9 2.08 Å, 12.96
- 5: C1-C2-O3-C4 -70°; C2-O3-C4-C5 107°; C6-C7-C8-O9 25°; C7-C8-N10-C11 -174°; C8-N10-C11-C12 174°; hydrogen bond N18-H···O9 1.98 Å, 13.72

COC(=O)[C@H](CN)Cc1ccc(C(F)(F)F)cc1

- 1: C1-O2-C3-O4 1°; O2-C3-C5-C6 -164°; C3-C5-C6-N7 -70°; C5-C6-N7-H25 -172°; C3-C5-C8-C9 -175°; hydrogen bond N7-H···O4 2.30 Å, 0.00
- 2: C1-O2-C3-O4 1°; O2-C3-C5-C6 -165°; C3-C5-C6-N7 -70°; C5-C6-N7-H25 71°; C3-C5-C8-C9 -173°, 0.08
- 3: C1-O2-C3-O4 3°; O2-C3-C5-C6 -129°; C3-C5-C6-N7 58°; C5-C6-N7-H25 -66°; C3-C5-C8-C9 -58°, 2.80
- 4: C1-O2-C3-O4 1°; O2-C3-C5-C6 -102°; C3-C5-C6-N7 -66°; C5-C6-N7-H25 -68°; C3-C5-C8-C9 -64°, 4.00
- 5: C1-O2-C3-O4 1°; O2-C3-C5-C6 -108°; C3-C5-C6-N7 173°; C5-C6-N7-H25 166°; C3-C5-C8-C9 -65°, 4.27